Calculated electron affinities of radicals (isolated molecules, 298.15 K, ±2 kJ/mol)

| radical | anion | electron affinity (kJ/mol) |
| --- | --- | --- |
| O=C1[N]C(CCl)C1C1CCC1 | O=C1[N-]C(CCl)C1C1CCC1 | 309.0 |
| O=C1NC(CCl)[C]1C1CCC1 | O=C1NC(CCl)[C-]1C1CCC1 | 191.1 |
| Cc1ccc([C](C=O)c2ccccc2)cc1 | Cc1ccc([C-](C=O)c2ccccc2)cc1 | 211.8 |
| CCCN(C)C(=O)[CH]O | CCCN(C)C(=O)[CH-]O | 105.5 |
| CCCN(C)C(=O)C[O] | CCCN(C)C(=O)C[O-] | 230.3 |